## Conformers of CC[C@H](CN)NC(=O)c1ccccc1 (computed, isolated molecules, atoms numbered as in the SMILES, hydrogens last, from a machine-learned potential, ±0.4 kJ/mol)

conformer	shape	energy above the lowest (kJ/mol)
1	C1-C2-C3-C4 -63°; C2-C3-C4-N5 -66°; C3-C4-N5-H23 -166°; C2-C3-N6-C7 -78°; C3-N6-C7-O8 -4°	0.0
2	C1-C2-C3-C4 -64°; C2-C3-C4-N5 -67°; C3-C4-N5-H23 74°; C2-C3-N6-C7 -81°; C3-N6-C7-O8 -3°	0.7
3	C1-C2-C3-C4 -178°; C2-C3-C4-N5 -172°; C3-C4-N5-H23 178°; C2-C3-N6-C7 -97°; C3-N6-C7-O8 11°	7.0
4	C1-C2-C3-C4 -177°; C2-C3-C4-N5 62°; C3-C4-N5-H23 -61°; C2-C3-N6-C7 -104°; C3-N6-C7-O8 -1°	11.1
5	C1-C2-C3-C4 -177°; C2-C3-C4-N5 178°; C3-C4-N5-H23 62°; C2-C3-N6-C7 61°; C3-N6-C7-O8 3°	12.5